## Geometry (computed, isolated molecules, Å, at the energy minimum)

36
C13H16BrN3O3
C -0.71 0.18 0.22
O 3.53 1.19 0.73
O -3.06 -0.98 1.49
H 0.21 -2.11 -2.10
C -1.02 -1.33 0.24
H 0.29 1.56 -1.13
C -0.97 0.35 -2.24
H 1.07 0.01 1.51
H -1.88 2.00 0.44
H 1.81 -2.42 -1.44
Br 1.88 -0.05 -3.24
H 2.31 2.54 -1.96
C 2.77 2.25 -1.03
C -2.86 0.43 1.53
C 0.19 0.63 1.38
C -1.83 -1.68 1.47
C 1.21 -0.38 -1.42
H -3.85 0.87 1.51
C -0.02 0.52 -1.14
C 2.79 1.07 -0.36
H -0.35 0.61 2.32
H -2.64 0.76 -0.56
H -1.26 -1.49 2.39
C 0.89 -1.85 -1.29
H -1.68 -1.52 -0.61
C 0.23 -2.18 0.05
N 4.01 2.56 0.72
N -1.75 0.20 -3.08
C -2.05 0.92 0.34
H 0.52 1.66 1.22
N 3.55 3.11 -0.30
O 2.27 -0.14 -0.51
H -2.38 0.70 2.48
H -2.09 -2.74 1.46
H -0.04 -3.23 0.06
H 0.94 -2.02 0.87

Structure: C[C@]12CCOC[C@@H]1CC[C@](Br)(Oc1cnno1)[C@H]2C#N

38
C12H18F3NO3S
H 1.60 0.27 2.68
C 2.05 0.13 0.56
H -2.94 -2.74 0.71
H 0.34 2.25 2.85
H -0.91 1.69 -1.90
H 3.43 -0.45 -1.65
C 0.08 1.41 -1.53
F -1.99 1.20 4.04
C -0.86 -0.14 0.26
O 2.40 1.18 -2.23
C -2.12 0.21 3.17
C 1.48 -0.51 -0.71
S -0.30 2.17 1.68
C -1.29 -1.59 0.49
H -1.76 0.46 0.06
H 2.11 -0.79 -2.77
O -0.95 -0.25 2.71
H 1.10 -1.25 1.92
F -2.96 0.64 2.21
C 1.18 -0.17 1.77
H -0.11 -0.77 -3.06
H -0.52 -1.98 -1.84
H 1.19 2.64 -2.91
H 0.82 1.04 -3.55
C 1.11 1.59 -2.64
N -2.63 -1.82 0.45
H -3.27 -1.05 0.55
H 2.15 1.20 0.42
H 1.46 -1.59 -0.57
H -1.65 -0.67 -2.21
C 2.40 -0.20 -1.89
C -0.23 0.36 1.59
C 0.04 -0.04 -1.01
H 0.34 2.10 -0.74
O -0.49 -2.50 0.63
F -2.73 -0.79 3.80
H 3.05 -0.27 0.74
C -0.60 -0.92 -2.09

Structure: C[C@]12CCOC[C@H]1CC[C@](S)(OC(F)(F)F)[C@@H]2C(N)=O

38
C12H18F3NO3S
C -1.16 2.09 -0.31
F 3.79 -1.95 0.08
O 1.80 -1.29 -0.43
F 2.35 -3.47 -0.42
C -1.29 -0.01 1.00
H -2.58 0.40 2.68
H -2.22 -0.17 0.44
C 0.44 -1.45 -0.92
C -1.64 0.77 2.28
S 0.41 -2.43 -2.46
N 1.97 0.76 -2.27
C -0.37 0.82 0.10
C -0.10 -0.03 -1.18
H 1.05 -1.53 -3.22
O -0.02 1.41 -3.08
H -1.08 -0.21 -1.62
C 2.50 -2.28 0.15
H -0.02 -3.16 0.31
H -1.40 -2.37 -0.44
H -2.38 3.54 0.75
H 2.44 1.33 -2.96
H 1.58 1.77 0.15
C 0.62 0.77 -2.26
F 2.20 -2.42 1.44
H 1.45 0.41 1.27
C -2.18 2.47 0.77
H -1.67 1.94 -1.25
H -1.42 -1.93 1.97
H -0.86 0.61 3.03
C 0.91 1.25 0.83
H 0.64 1.94 1.63
C -0.72 -1.38 1.34
H 0.20 -1.26 1.92
H -3.13 1.96 0.59
H 2.50 0.25 -1.59
H -0.45 2.91 -0.46
C -0.45 -2.19 0.08
O -1.71 2.17 2.07

Structure: C[C@]12CCOC[C@@H]1CC[C@](S)(OC(F)(F)F)[C@@H]2C(N)=O

21
C7H12OS
H 0.82 1.25 2.03
S -0.81 0.37 -2.07
H 2.04 1.54 0.78
C 1.36 -0.58 -0.87
H -2.01 -1.04 1.82
C -0.52 0.96 -0.36
H -0.21 2.00 -0.40
H 2.10 0.06 1.75
C -1.57 -0.74 0.87
H -1.60 1.33 1.47
H 2.03 0.17 -1.30
C -1.72 0.73 0.56
C 0.35 -1.02 -1.92
H 0.80 -1.21 -2.89
H -2.67 0.98 0.09
C 0.56 0.06 0.26
H -0.18 -1.92 -1.59
C 1.44 0.78 1.26
O -0.16 -0.98 0.94
H 1.95 -1.41 -0.49
H -2.01 -1.35 0.07

Structure: C[C@]12CCS[C@H]1CCO2

32
C10H17BrFNOS
H 0.74 2.45 -0.51
C 1.59 0.24 2.02
C -0.84 -0.24 -1.86
C 0.78 -1.58 -0.42
H 1.06 -0.45 2.68
F -1.35 -0.22 -3.15
H 0.84 -1.35 -2.54
H -2.10 -1.28 -0.43
C -0.79 0.57 1.23
C 1.09 2.17 0.48
H 2.30 -2.50 -1.20
H -0.91 -0.43 1.66
H 2.07 1.01 2.62
Br -2.07 2.53 -0.52
C -1.97 0.72 0.26
H -2.92 -0.12 -1.46
C -2.01 -0.29 -0.88
N 2.48 -0.41 1.04
H -0.97 1.27 2.06
H -0.28 0.69 -1.74
H 0.07 -1.88 0.36
H 1.89 0.17 -0.94
H -0.50 -2.35 -1.97
H 2.18 2.24 0.49
C 0.69 0.76 0.86
H -4.33 0.65 0.36
H 2.71 -1.37 1.24
C 1.47 -0.28 -0.03
O 1.71 -2.65 -0.46
C 0.08 -1.45 -1.76
H 0.69 2.90 1.19
S -3.43 0.48 1.32

Structure: C[C@]12CN[C@H]1[C@H](O)C[C@@H](F)C[C@](S)(Br)C2

45
C13H24BN5O2
H 2.81 -1.78 0.31
C -1.47 -0.42 0.60
H 0.60 -4.20 1.51
H -0.88 1.26 -0.63
H 0.62 -1.84 1.43
N -1.04 5.85 0.23
C -1.33 -1.95 0.61
H 1.76 2.27 1.64
H 0.82 -1.78 -2.84
H 0.12 1.80 1.28
H -0.06 -4.35 -0.12
H 0.96 5.83 -0.21
B -2.95 0.13 0.70
H 0.84 2.44 -1.23
H 1.13 0.19 -1.65
N 1.96 -3.71 -0.06
C 0.15 -2.29 0.55
C 0.76 -0.17 -0.68
H 1.61 -0.11 1.32
H -1.78 -2.36 1.51
H 2.64 0.57 0.08
H -4.81 -0.31 0.92
C 0.33 -2.28 -2.00
H -1.87 -2.38 -0.24
N 0.14 5.27 -0.04
C 1.60 0.51 0.42
C -0.00 3.94 -0.03
N -1.88 4.89 0.40
H -1.23 -0.18 -1.52
O -3.97 -0.77 0.86
C 0.88 -1.71 -0.68
C 0.60 -3.75 0.52
H 2.64 -4.05 0.60
H -0.96 -0.05 1.51
C -0.74 0.18 -0.61
H 0.54 -3.34 -2.07
N -1.27 3.68 0.25
H 2.86 -2.31 -1.38
C 1.12 1.89 0.85
C 1.06 2.92 -0.28
H -2.55 2.08 0.52
O -3.28 1.45 0.64
C 2.26 -2.32 -0.47
H -0.74 -2.14 -2.11
H 2.02 3.42 -0.41

Structure: C[C@]12CNC[C@@H]1C[C@H](B(O)O)C[C@H]2CCCc1nnn[nH]1